Proton affinities, calculated (isolated molecules, 298.15 K, ±0.7 kcal/mol)

N#Cc1nnc(NS(=O)(=O)c2nnns2)nc1C(F)(F)[N+](=O)[O-]:

{"ion_formed": "N#Cc1n[nH+]c(NS(=O)(=O)c2nnns2)nc1C(F)(F)[N+](=O)[O-]", "atom": "N", "proton_affinity_kcal_per_mol": 194.1}
{"ion_formed": "N#Cc1nnc(NS(=O)(=O)c2[nH+]nns2)nc1C(F)(F)[N+](=O)[O-]", "atom": "N", "proton_affinity_kcal_per_mol": 193.0}
{"ion_formed": "N#Cc1nnc(NS(=O)(=O)c2n[nH+]ns2)nc1C(F)(F)[N+](=O)[O-]", "atom": "N", "proton_affinity_kcal_per_mol": 191.0}
{"ion_formed": "N#Cc1[nH+]nc(NS(=O)(=O)c2nnns2)nc1C(F)(F)[N+](=O)[O-]", "atom": "N", "proton_affinity_kcal_per_mol": 185.9}
{"ion_formed": "N#Cc1nnc(NS(=O)(=O)c2nn[nH+]s2)nc1C(F)(F)[N+](=O)[O-]", "atom": "N", "proton_affinity_kcal_per_mol": 184.3}
{"ion_formed": "N#Cc1nnc(NS(=O)(=O)c2nnns2)[nH+]c1C(F)(F)[N+](=O)[O-]", "atom": "N", "proton_affinity_kcal_per_mol": 183.8}
{"ion_formed": "[NH+]#Cc1nnc(NS(=O)(=O)c2nnns2)nc1C(F)(F)[N+](=O)[O-]", "atom": "N", "proton_affinity_kcal_per_mol": 180.4}
{"ion_formed": "N#Cc1nnc(NS(=O)(=[OH+])c2nnns2)nc1C(F)(F)[N+](=O)[O-]", "atom": "O", "proton_affinity_kcal_per_mol": 170.9}

N#Cc1nnc(OC(F)(F)F)o1:

{"ion_formed": "N#Cc1n[nH+]c(OC(F)(F)F)o1", "atom": "N", "proton_affinity_kcal_per_mol": 187.3}
{"ion_formed": "N#Cc1[nH+]nc(OC(F)(F)F)o1", "atom": "N", "proton_affinity_kcal_per_mol": 184.8}
{"ion_formed": "[NH+]#Cc1nnc(OC(F)(F)F)o1", "atom": "N", "proton_affinity_kcal_per_mol": 170.8}
{"ion_formed": "N#Cc1nnc([OH+]C(F)(F)F)o1", "atom": "O", "proton_affinity_kcal_per_mol": 131.4}